## Enthalpies of homolysis of Sc1cncc(-c2ccccc2)c1 (computed, gas phase, 298.15 K, ±2 kJ/mol)

bond: radicals formed; enthalpy of homolysis (kJ/mol)
C-C: Sc1c[c]cnc1 + [c]1ccccc1; 495.6
C-H: Sc1cncc(-c2cc[c]cc2)c1 + [H]; 473.1
C-H: Sc1cncc(-c2c[c]ccc2)c1 + [H]; 472.0
C-H: Sc1cncc(-c2[c]cccc2)c1 + [H]; 471.4
C-H: Sc1[c]c(-c2ccccc2)cnc1 + [H]; 470.9
C-H: Sc1cn[c]c(-c2ccccc2)c1 + [H]; 449.4
C-H: Sc1[c]ncc(-c2ccccc2)c1 + [H]; 449.2
C-S: [SH] + [c]1cncc(-c2ccccc2)c1; 367.5
S-H: [S]c1cncc(-c2ccccc2)c1 + [H]; 337.7